**Conformers (calculated, isolated molecules, atoms numbered as in the SMILES, hydrogens last, from a machine-learned potential, ±0.1 kcal/mol)**

C[C@@H]1CCC(=O)[C@H](c2ccccc2)C1:

| conformer | shape | energy above the lowest (kcal/mol) |
| --- | --- | --- |
| 1 | C5-C7-C8-C9 121° | 0.00 |
| 2 | C5-C7-C8-C9 131° | 3.99 |

COC(=O)[C@@H]1C[C@H]2CCC[C@@H]21:

| conformer | shape | energy above the lowest (kcal/mol) |
| --- | --- | --- |
| 1 | C1-O2-C3-O4 1°; O2-C3-C5-C6 -175° | 0.00 |
| 2 | C1-O2-C3-O4 0°; O2-C3-C5-C6 -34° | 1.32 |
| 3 | C1-O2-C3-O4 -1°; O2-C3-C5-C6 0° | 1.48 |
| 4 | C1-O2-C3-O4 1°; O2-C3-C5-C6 75° | 2.01 |
| 5 | C1-O2-C3-O4 -179°; O2-C3-C5-C6 176° | 6.33 |

COC(=O)[C@@H]1C[C@H]2CCC[C@H]21:

| conformer | shape | energy above the lowest (kcal/mol) |
| --- | --- | --- |
| 1 | C1-O2-C3-O4 1°; O2-C3-C5-C6 -170° | 0.00 |
| 2 | C1-O2-C3-O4 -1°; O2-C3-C5-C6 -90° | 0.39 |
| 3 | C1-O2-C3-O4 0°; O2-C3-C5-C6 48° | 1.00 |
| 4 | C1-O2-C3-O4 0°; O2-C3-C5-C6 -131° | 2.63 |

CC(C)c1nnncc1[C@@H](NN)c1nnc(C(F)(F)F)c(N)n1:

| conformer | shape | energy above the lowest (kcal/mol) |
| --- | --- | --- |
| 1 | C1-C2-C4-N5 65°; C8-C9-C10-N11 -100°; C9-C10-N11-N12 63°; C10-N11-N12-H34 -152°; C9-C10-C13-N14 -132° | 0.00 |
| 2 | C1-C2-C4-N5 75°; C8-C9-C10-N11 -23°; C9-C10-N11-N12 -75°; C10-N11-N12-H34 -91°; C9-C10-C13-N14 -161° | 0.47 |
| 3 | C1-C2-C4-N5 -54°; C8-C9-C10-N11 116°; C9-C10-N11-N12 -166°; C10-N11-N12-H34 -81°; C9-C10-C13-N14 -125° | 1.02 |
| 4 | C1-C2-C4-N5 59°; C8-C9-C10-N11 116°; C9-C10-N11-N12 -71°; C10-N11-N12-H34 83°; C9-C10-C13-N14 28° | 1.08 |

O=C(c1ncccn1)[C@@H]1CCCCN1:

| conformer | shape | energy above the lowest (kcal/mol) |
| --- | --- | --- |
| 1 | O1-C2-C3-N4 -176°; O1-C2-C9-C10 96°; C2 on C9 equatorial | 0.00 |
| 2 | O1-C2-C3-N4 -43°; O1-C2-C9-C10 130°; C2 on C9 axial | 0.37 |
| 3 | O1-C2-C3-N4 -37°; O1-C2-C9-C10 -81°; C2 on C9 equatorial; hydrogen bond N14-H···N8 2.24 Å | 1.35 |
| 4 | O1-C2-C3-N4 150°; O1-C2-C9-C10 124° | 4.39 |
| 5 | O1-C2-C3-N4 -7°; O1-C2-C9-C10 105°; hydrogen bond N14-H···O1 2.14 Å | 4.90 |

C#CC[P@@H]CC(=C)C:

| conformer | shape | energy above the lowest (kcal/mol) |
| --- | --- | --- |
| 1 | C2-C3-P4-C5 -51°; C3-P4-C5-C6 -76°; P4-C5-C6-C7 101° | 0.00 |
| 2 | C2-C3-P4-C5 -48°; C3-P4-C5-C6 175°; P4-C5-C6-C7 -101° | 1.24 |
| 3 | C2-C3-P4-C5 -168°; C3-P4-C5-C6 -78°; P4-C5-C6-C7 106° | 1.74 |
| 4 | C2-C3-P4-C5 -51°; C3-P4-C5-C6 164°; P4-C5-C6-C7 98° | 1.75 |
| 5 | C2-C3-P4-C5 -166°; C3-P4-C5-C6 173°; P4-C5-C6-C7 -103° | 2.45 |